Computed conformers (isolated molecules, atoms numbered as in the SMILES, hydrogens last, ±0.4 kJ/mol)

O=C(O)CCC(=O)O/N=C/Cc1ccccc1

| conformer | shape | relative energy (kJ/mol) |
| --- | --- | --- |
| 1 | O1-C2-O3-H18 -1°; O1-C2-C4-C5 11°; C2-C4-C5-C6 68°; C4-C5-C6-O7 15°; C5-C6-O8-N9 -177° | 0.0 |
| 2 | O1-C2-O3-H18 -1°; O1-C2-C4-C5 10°; C2-C4-C5-C6 68°; C4-C5-C6-O7 18°; C5-C6-O8-N9 -173° | 0.3 |
| 3 | O1-C2-O3-H18 1°; O1-C2-C4-C5 -18°; C2-C4-C5-C6 -69°; C4-C5-C6-O7 -4°; C5-C6-O8-N9 2° | 0.3 |
| 4 | O1-C2-O3-H18 1°; O1-C2-C4-C5 -18°; C2-C4-C5-C6 -69°; C4-C5-C6-O7 -5°; C5-C6-O8-N9 0° | 0.3 |
| 5 | O1-C2-O3-H18 -1°; O1-C2-C4-C5 11°; C2-C4-C5-C6 67°; C4-C5-C6-O7 17°; C5-C6-O8-N9 -177° | 0.5 |

O=C(O)CCC(=O)O/N=C\Cc1ccccc1

| conformer | shape | relative energy (kJ/mol) |
| --- | --- | --- |
| 1 | O1-C2-O3-H18 1°; O1-C2-C4-C5 -4°; C2-C4-C5-C6 -66°; C4-C5-C6-O7 -29°; C5-C6-O8-N9 175° | 0.0 |
| 2 | O1-C2-O3-H18 -2°; O1-C2-C4-C5 155°; C2-C4-C5-C6 -62°; C4-C5-C6-O7 -1°; C5-C6-O8-N9 3° | 7.4 |
| 3 | O1-C2-O3-H18 0°; O1-C2-C4-C5 4°; C2-C4-C5-C6 -176°; C4-C5-C6-O7 9°; C5-C6-O8-N9 -176° | 8.0 |

CC(C)[C@H](O)CC(=O)Cc1cccs1

| conformer | shape | relative energy (kJ/mol) |
| --- | --- | --- |
| 1 | C1-C2-C4-O5 60°; C2-C4-O5-H23 177°; C2-C4-C6-C7 -174°; C4-C6-C7-O8 -22°; C6-C7-C9-C10 -77°; hydrogen bond O5-H···O8 2.05 Å | 0.0 |
| 2 | C1-C2-C4-O5 -59°; C2-C4-O5-H23 175°; C2-C4-C6-C7 180°; C4-C6-C7-O8 -6°; C6-C7-C9-C10 51°; hydrogen bond O5-H···O8 2.06 Å | 0.5 |
| 3 | C1-C2-C4-O5 -53°; C2-C4-O5-H23 -170°; C2-C4-C6-C7 -171°; C4-C6-C7-O8 -50°; C6-C7-C9-C10 -60°; hydrogen bond O5-H···O8 2.01 Å | 1.3 |
| 4 | C1-C2-C4-O5 60°; C2-C4-O5-H23 63°; C2-C4-C6-C7 -66°; C4-C6-C7-O8 -27°; C6-C7-C9-C10 -76° | 6.4 |
| 5 | C1-C2-C4-O5 59°; C2-C4-O5-H23 173°; C2-C4-C6-C7 -177°; C4-C6-C7-O8 -8°; C6-C7-C9-C10 137°; hydrogen bond O5-H···O8 2.09 Å | 6.5 |

C=C(S)/C=C\C(=O)O

| conformer | shape | relative energy (kJ/mol) |
| --- | --- | --- |
| 1 | C1-C2-S3-H11 145°; C1-C2-C4-C5 -167°; C4-C5-C6-O7 23°; C5-C6-O8-H14 -178° | 0.0 |
| 2 | C1-C2-S3-H11 139°; C1-C2-C4-C5 -58°; C4-C5-C6-O7 -4°; C5-C6-O8-H14 179° | 2.4 |
| 3 | C1-C2-S3-H11 143°; C1-C2-C4-C5 -63°; C4-C5-C6-O7 152°; C5-C6-O8-H14 -179° | 3.5 |
| 4 | C1-C2-S3-H11 6°; C1-C2-C4-C5 43°; C4-C5-C6-O7 -18°; C5-C6-O8-H14 180° | 6.0 |
| 5 | C1-C2-S3-H11 -10°; C1-C2-C4-C5 -59°; C4-C5-C6-O7 147°; C5-C6-O8-H14 -179° | 7.9 |

C#COB(O)c1c(N(C)C)nc2cnnc(C(=O)O)c2c1C(F)F

| conformer | shape | relative energy (kJ/mol) |
| --- | --- | --- |
| 1 | C2-O3-B4-O5 2°; O3-B4-O5-H26 -6°; O3-B4-C6-C7 -59°; C6-C7-N8-C9 -31°; N15-C16-C17-O18 -139° | 0.0 |
| 2 | C2-O3-B4-O5 179°; O3-B4-O5-H26 178°; O3-B4-C6-C7 -62°; C6-C7-N8-C9 -26°; N15-C16-C17-O18 -138° | 9.6 |
| 3 | C2-O3-B4-O5 -2°; O3-B4-O5-H26 -173°; O3-B4-C6-C7 -48°; C6-C7-N8-C9 -25°; N15-C16-C17-O18 -140° | 12.6 |
| 4 | C2-O3-B4-O5 3°; O3-B4-O5-H26 179°; O3-B4-C6-C7 -103°; C6-C7-N8-C9 -170°; N15-C16-C17-O18 -112° | 18.0 |
| 5 | C2-O3-B4-O5 170°; O3-B4-O5-H26 -2°; O3-B4-C6-C7 114°; C6-C7-N8-C9 171°; N15-C16-C17-O18 -125° | 31.7 |

C[S@](=O)C1CCCC1

| conformer | shape | relative energy (kJ/mol) |
| --- | --- | --- |
| 1 | C1-S2-C4-C5 65° | 0.0 |
| 2 | C1-S2-C4-C5 -70° | 1.4 |
| 3 | C1-S2-C4-C5 171° | 3.8 |
| 4 | C1-S2-C4-C5 -69° | 7.7 |